Calculated diels-Alder reaction with 1,3-butadiene with C=CC=C by substituent (gas phase, 298.15 K, machine-learned potential, ±0.03 eV)

substituent: molecule, product, reaction enthalpy (eV)
- cyano: C=CC(CO)OC(=O)CC#N, N#CCC(=O)OC(CO)C1CC=CCC1, -1.780
- propynyl: C=CC(CO)OC(=O)CC#CC, CC#CCC(=O)OC(CO)C1CC=CCC1, -1.772
- bromo: C=CC(CO)OC(=O)CBr, O=C(CBr)OC(CO)C1CC=CCC1, -1.770
- H: C=CC(CO)OC(C)=O, CC(=O)OC(CO)C1CC=CCC1, -1.767
- ethyl: C=CC(CO)OC(=O)CCC, CCCC(=O)OC(CO)C1CC=CCC1, -1.748
- dihydroxyboryl: C=CC(CO)OC(=O)CB(O)O, O=C(CB(O)O)OC(CO)C1CC=CCC1, -1.670